## Conformers, calculated (isolated molecules, atoms numbered as in the SMILES, hydrogens last, machine-learned potential, ±0.4 kJ/mol)

### CS(=O)(=O)[C@H](N)C(=O)OCc1ccccc1

| conformer | shape | relative energy (kJ/mol) |
| --- | --- | --- |
| 1 | C1-S2-C5-N6 173°; S2-C5-N6-H21 57°; S2-C5-C7-O8 -89°; C5-C7-O9-C10 -169°; C7-O9-C10-C11 70° | 0.00 |
| 2 | C1-S2-C5-N6 -164°; S2-C5-N6-H21 50°; S2-C5-C7-O8 -78°; C5-C7-O9-C10 -169°; C7-O9-C10-C11 153° | 1.55 |
| 3 | C1-S2-C5-N6 59°; S2-C5-N6-H21 -78°; S2-C5-C7-O8 86°; C5-C7-O9-C10 170°; C7-O9-C10-C11 -158° | 2.95 |
| 4 | C1-S2-C5-N6 -60°; S2-C5-N6-H21 -75°; S2-C5-C7-O8 100°; C5-C7-O9-C10 172°; C7-O9-C10-C11 -166° | 9.99 |
| 5 | C1-S2-C5-N6 -56°; S2-C5-N6-H21 165°; S2-C5-C7-O8 104°; C5-C7-O9-C10 178°; C7-O9-C10-C11 89° | 11.67 |

### CC(=O)N/C(=C/CCl)C1CC1

| conformer | shape | relative energy (kJ/mol) |
| --- | --- | --- |
| 1 | C1-C2-N4-C5 176°; C2-N4-C5-C6 8°; C5-C6-C7-Cl8 -108°; N4-C5-C9-C10 -131° | 0.00 |
| 2 | C1-C2-N4-C5 -178°; C2-N4-C5-C6 1°; C5-C6-C7-Cl8 -93°; N4-C5-C9-C10 46° | 4.60 |
| 3 | C1-C2-N4-C5 180°; C2-N4-C5-C6 145°; C5-C6-C7-Cl8 119°; N4-C5-C9-C10 -124° | 12.98 |
| 4 | C1-C2-N4-C5 -3°; C2-N4-C5-C6 -33°; C5-C6-C7-Cl8 -106°; N4-C5-C9-C10 -50° | 13.34 |
| 5 | C1-C2-N4-C5 4°; C2-N4-C5-C6 137°; C5-C6-C7-Cl8 -108°; N4-C5-C9-C10 -116° | 14.90 |

### CC(=O)N/C(=C\CCl)C1CC1

| conformer | shape | relative energy (kJ/mol) |
| --- | --- | --- |
| 1 | C1-C2-N4-C5 169°; C2-N4-C5-C6 53°; C5-C6-C7-Cl8 134°; N4-C5-C9-C10 -79° | 0.00 |
| 2 | C1-C2-N4-C5 -176°; C2-N4-C5-C6 -154°; C5-C6-C7-Cl8 -74°; N4-C5-C9-C10 74° | 0.55 |
| 3 | C1-C2-N4-C5 -175°; C2-N4-C5-C6 -159°; C5-C6-C7-Cl8 -75°; N4-C5-C9-C10 -173° | 2.43 |
| 4 | C1-C2-N4-C5 -176°; C2-N4-C5-C6 46°; C5-C6-C7-Cl8 54°; N4-C5-C9-C10 150° | 9.76 |
| 5 | C1-C2-N4-C5 -6°; C2-N4-C5-C6 151°; C5-C6-C7-Cl8 79°; N4-C5-C9-C10 -62° | 12.23 |

### O=CN1CCCC[C@H]1Br

| conformer | shape | relative energy (kJ/mol) |
| --- | --- | --- |
| 1 | O1-C2-N3-C4 9° | 0.00 |
| 2 | O1-C2-N3-C4 3° | 19.67 |
| 3 | O1-C2-N3-C4 1° | 19.91 |
| 4 | O1-C2-N3-C4 10° | 29.22 |

### O=C(O)c1cccc2cc(Cl)[nH]c12

| conformer | shape | relative energy (kJ/mol) |
| --- | --- | --- |
| 1 | O1-C2-O3-H14 0°; O1-C2-C4-C5 -180°; hydrogen bond N12-H···O1 2.18 Å | 0.00 |
| 2 | O1-C2-O3-H14 0°; O1-C2-C4-C5 0° | 8.42 |
| 3 | O1-C2-O3-H14 179°; O1-C2-C4-C5 179°; hydrogen bond N12-H···O1 2.12 Å | 21.79 |

### O=S(=O)(c1ccc2c(n1)CNCC2)[C@H]1CCCCNC1

| conformer | shape | relative energy (kJ/mol) |
| --- | --- | --- |
| 1 | O1-S2-C4-C5 18°; O1-S2-C14-C15 -71° | 0.00 |
| 2 | O1-S2-C4-C5 -13°; O1-S2-C14-C15 42° | 1.27 |
| 3 | O1-S2-C4-C5 -20°; O1-S2-C14-C15 -50° | 3.16 |
| 4 | O1-S2-C4-C5 -117°; O1-S2-C14-C15 63° | 3.79 |
| 5 | O1-S2-C4-C5 17°; O1-S2-C14-C15 -72° | 4.64 |